Conformers, calculated (gas phase, atoms numbered as in the SMILES, hydrogens last, ±0.1 kcal/mol):

CC/C=C/C=N/Cl:

conformer,shape,ΔE (kcal/mol)
1,C1-C2-C3-C4 0°; C3-C4-C5-N6 180°,0.00
2,C1-C2-C3-C4 -118°; C3-C4-C5-N6 180°,0.08
3,C1-C2-C3-C4 0°; C3-C4-C5-N6 0°,3.18
4,C1-C2-C3-C4 -119°; C3-C4-C5-N6 -1°,3.19

CC/C=C\C=N\Cl:

conformer,shape,ΔE (kcal/mol)
1,C1-C2-C3-C4 -111°; C3-C4-C5-N6 179°,0.00
2,C1-C2-C3-C4 -94°; C3-C4-C5-N6 23°,2.08
3,C1-C2-C3-C4 147°; C3-C4-C5-N6 22°,2.39
4,C1-C2-C3-C4 0°; C3-C4-C5-N6 -180°,2.79

CC#CC/C(=N/COc1ccccc1)OC:

conformer,shape,ΔE (kcal/mol)
1,C3-C4-C5-N6 109°; C5-N6-C7-O8 -176°; N6-C7-O8-C9 -75°; C7-O8-C9-C10 -172°; C4-C5-O15-C16 -12°,0.00
2,C3-C4-C5-N6 108°; C5-N6-C7-O8 -179°; N6-C7-O8-C9 -73°; C7-O8-C9-C10 -175°; C4-C5-O15-C16 -10°,0.02
3,C3-C4-C5-N6 -110°; C5-N6-C7-O8 -175°; N6-C7-O8-C9 -74°; C7-O8-C9-C10 5°; C4-C5-O15-C16 9°,0.26
4,C3-C4-C5-N6 -110°; C5-N6-C7-O8 -176°; N6-C7-O8-C9 -73°; C7-O8-C9-C10 -176°; C4-C5-O15-C16 10°,0.26

CC#CC/C(=N\COc1ccccc1)OC:

conformer,shape,ΔE (kcal/mol)
1,C3-C4-C5-N6 -93°; C5-N6-C7-O8 47°; N6-C7-O8-C9 73°; C7-O8-C9-C10 -9°; C4-C5-O15-C16 -176°,0.00
2,C3-C4-C5-N6 -78°; C5-N6-C7-O8 -70°; N6-C7-O8-C9 -74°; C7-O8-C9-C10 9°; C4-C5-O15-C16 -179°,0.55
3,C3-C4-C5-N6 -78°; C5-N6-C7-O8 -70°; N6-C7-O8-C9 -73°; C7-O8-C9-C10 9°; C4-C5-O15-C16 -178°,0.55
4,C3-C4-C5-N6 -67°; C5-N6-C7-O8 -163°; N6-C7-O8-C9 -75°; C7-O8-C9-C10 6°; C4-C5-O15-C16 -179°,1.05
5,C3-C4-C5-N6 -135°; C5-N6-C7-O8 -60°; N6-C7-O8-C9 -72°; C7-O8-C9-C10 -173°; C4-C5-O15-C16 179°,1.41

N#Cc1ccc(CC(=S)[C@H]2CO2)cc1:

conformer,shape,ΔE (kcal/mol)
1,C5-C6-C7-C8 96°; C6-C7-C8-S9 90°; C7-C8-C10-C11 -57°,0.00
2,C5-C6-C7-C8 -115°; C6-C7-C8-S9 -104°; C7-C8-C10-C11 -62°,0.11
3,C5-C6-C7-C8 -68°; C6-C7-C8-S9 115°; C7-C8-C10-C11 129°,2.35

CN(c1ccnnn1)[C@H]1C[C@H](CN)S[C@H]2[C@H](CO)NCO[C@]21CN:

conformer,shape,ΔE (kcal/mol)
1,C1-N2-C3-C4 2°; C1-N2-C9-C10 -55°; C10-C11-C12-N13 58°; C11-C12-N13-H36 74°; C15-C16-C17-O18 177°; hydrogen bond N24-H···N8 2.15 Å,0.00
2,C1-N2-C3-C4 2°; C1-N2-C9-C10 -55°; C10-C11-C12-N13 -67°; C11-C12-N13-H36 -60°; C15-C16-C17-O18 178°; hydrogen bond N24-H···N8 2.16 Å,0.22
3,C1-N2-C3-C4 1°; C1-N2-C9-C10 -58°; C10-C11-C12-N13 171°; C11-C12-N13-H36 -61°; C15-C16-C17-O18 -68°; hydrogen bond N19-H···N24 2.00 Å,0.64
4,C1-N2-C3-C4 -8°; C1-N2-C9-C10 -53°; C10-C11-C12-N13 -58°; C11-C12-N13-H36 62°; C15-C16-C17-O18 -71°,2.00
5,C1-N2-C3-C4 174°; C1-N2-C9-C10 -63°; C10-C11-C12-N13 58°; C11-C12-N13-H36 -169°; C15-C16-C17-O18 -62°; hydrogen bond O18-H···N19 2.28 Å,4.67